## Proton affinities (calculated, gas phase, 298.15 K, machine-learned potential, ±2 kJ/mol)

### ON=CC(CC1CCO1)c1ncns1

| ion formed | atom | proton affinity (kJ/mol) |
| --- | --- | --- |
| ON=CC(CC1CCO1)c1[nH+]cns1 | N | 944.5 |
| O[NH+]=CC(CC1CCO1)c1ncns1 | N | 908.2 |
| ON=CC(CC1CCO1)c1nc[nH+]s1 | N | 889.9 |

### COS(=O)(=O)c1cccc(S(C)(=O)=O)c1

| ion formed | atom | proton affinity (kJ/mol) |
| --- | --- | --- |
| COS(=O)(=O)c1cccc(S(C)(=O)=[OH+])c1 | O | 804.6 |
| COS(=O)(=[OH+])c1cccc(S(C)(=O)=O)c1 | O | 790.4 |
| C[OH+]S(=O)(=O)c1cccc(S(C)(=O)=O)c1 | O | 743.4 |

### CS(=O)(=O)CNCS

| ion formed | atom | proton affinity (kJ/mol) |
| --- | --- | --- |
| CS(=O)(=O)C[NH2+]CS | N | 881.2 |
| CS(=O)(=[OH+])CNCS | O | 849.7 |
| CS(=O)(=O)CNC[SH2+] | S | 842.7 |

### O=C(Nc1nnsn1)NC1CNc2cc3ccccc3cc2C1

| ion formed | atom | proton affinity (kJ/mol) |
| --- | --- | --- |
| O=C(Nc1nnsn1)NC1C[NH2+]c2cc3ccccc3cc2C1 | N | 963.9 |
| [OH+]=C(Nc1nnsn1)NC1CNc2cc3ccccc3cc2C1 | O | 924.1 |
| O=C(Nc1nsn[nH+]1)NC1CNc2cc3ccccc3cc2C1 | N | 899.5 |
| O=C(Nc1nns[nH+]1)NC1CNc2cc3ccccc3cc2C1 | N | 885.0 |
| O=C(Nc1n[nH+]sn1)NC1CNc2cc3ccccc3cc2C1 | N | 840.2 |

### COC(=O)c1cccc(NC(=O)CC2CC2)c1

| ion formed | atom | proton affinity (kJ/mol) |
| --- | --- | --- |
| COC(=O)c1cccc(NC(=[OH+])CC2CC2)c1 | O | 905.9 |
| COC(=[OH+])c1cccc(NC(=O)CC2CC2)c1 | O | 865.7 |
| C[OH+]C(=O)c1cccc(NC(=O)CC2CC2)c1 | O | 789.3 |

### NC(=O)c1ccc(C2CC2)[nH]1

| ion formed | atom | proton affinity (kJ/mol) |
| --- | --- | --- |
| NC(=[OH+])c1ccc(C2CC2)[nH]1 | O | 907.7 |

### NC(O)C(=O)OCCO

| ion formed | atom | proton affinity (kJ/mol) |
| --- | --- | --- |
| [NH3+]C(O)C(=O)OCCO | N | 913.4 |
| NC(O)C(=[OH+])OCCO | O | 858.0 |

### CC(C)c1cc(CO)cc(S(C)(=O)=O)c1

| ion formed | atom | proton affinity (kJ/mol) |
| --- | --- | --- |
| CC(C)c1cc(CO)cc(S(C)(=O)=[OH+])c1 | O | 850.4 |
| CC(C)c1cc(C[OH2+])cc(S(C)(=O)=O)c1 | O | 787.8 |

### C#CCOC(=O)C(O)C(C)=O

| ion formed | atom | proton affinity (kJ/mol) |
| --- | --- | --- |
| C#CCOC(=O)C(O)C(C)=[OH+] | O | 840.1 |
| C#CCOC(=[OH+])C(O)C(C)=O | O | 837.8 |
| C#CCOC(=O)C([OH2+])C(C)=O | O | 822.9 |

### CS(=O)CC(N)c1ccc(N)cc1

| ion formed | atom | proton affinity (kJ/mol) |
| --- | --- | --- |
| CS(=O)CC([NH3+])c1ccc(N)cc1 | N | 983.8 |
| CS(=O)CC(N)c1ccc([NH3+])cc1 | N | 890.8 |